Electron affinities of radicals (calculated, isolated molecules, 298.15 K, ±0.5 kcal/mol)

radical: anion | electron affinity (kcal/mol)
CS(=O)(=O)c1cnccc1C[NH]: CS(=O)(=O)c1cnccc1C[NH-] | 45.0
[CH2]S(=O)(=O)c1cnccc1CN: [CH2-]S(=O)(=O)c1cnccc1CN | 63.0
[CH2]S(=O)(=O)c1cnccc1CO: [CH2-]S(=O)(=O)c1cnccc1CO | 66.3
[CH2]S(=O)(=O)c1cnccc1C#N: [CH2-]S(=O)(=O)c1cnccc1C#N | 67.8
CS(=O)(=O)c1cnccc1C[O]: CS(=O)(=O)c1cnccc1C[O-] | 68.6
[CH2]S(=O)(=O)c1cnccc1C(=O)O: [CH2-]S(=O)(=O)c1cnccc1C(=O)O | 74.2
CS(=O)(=O)c1cnccc1C([O])=O: CS(=O)(=O)c1cnccc1C(=O)[O-] | 102.3